Geometry, computed (gas phase, Å, at the energy minimum):

CS(=O)(=O)[C@H]1CCC[C@H]1Cc1ccccc1, C13H18O2S

Rotational constants (GHz): 1.008, 0.270, 0.239

34
CS(=O)(=O)[C@H]1CCC[C@H]1Cc1ccccc1
C -1.9926 2.7570 -2.9166
S -1.8405 1.3104 -1.9108
O -2.7868 1.4319 -0.8372
O -1.8880 0.1634 -2.7739
C -0.1844 1.4359 -1.2714
C 0.0092 2.5279 -0.2077
C 1.1663 2.0070 0.6797
C 1.6047 0.6777 0.0465
C 0.3417 0.1377 -0.6327
C -0.6332 -0.5029 0.3678
C -0.0248 -1.7030 1.0397
C 0.3882 -1.6567 2.3698
C 0.9779 -2.7633 2.9744
C 1.1629 -3.9351 2.2511
C 0.7511 -3.9948 0.9230
C 0.1622 -2.8876 0.3248
H -1.8569 3.6388 -2.2963
H -1.2647 2.7163 -3.7218
H -3.0033 2.7314 -3.3172
H 0.4252 1.6425 -2.1547
H -0.9075 2.6478 0.3673
H 0.2410 3.4884 -0.6650
H 0.8135 1.8464 1.6974
H 1.9880 2.7179 0.7355
H 2.0197 -0.0235 0.7682
H 2.3665 0.8603 -0.7137
H 0.5774 -0.5945 -1.4044
H -0.9370 0.2276 1.1196
H -1.5398 -0.8021 -0.1583
H 0.2410 -0.7474 2.9394
H 1.2882 -2.7098 4.0086
H 1.6168 -4.7971 2.7188
H 0.8832 -4.9059 0.3561
H -0.1653 -2.9422 -0.7062

CS(=O)(=O)[C@H]1CCC[C@@H]1Cc1ccccc1, C13H18O2S

Rotational constants (GHz): 0.735, 0.376, 0.304

34
CS(=O)(=O)[C@H]1CCC[C@@H]1Cc1ccccc1
C 2.0230 -1.1678 0.7866
S 2.3735 0.4464 0.1618
O 2.9875 0.3033 -1.1304
O 3.0591 1.1753 1.1920
C 0.7746 1.1986 -0.0588
C 0.9794 2.6892 -0.4132
C -0.0470 2.9614 -1.5124
C -0.0522 1.6531 -2.2965
C -0.0458 0.5686 -1.2109
C -1.4670 0.2048 -0.7513
C -1.4713 -0.9179 0.2484
C -1.2744 -2.2325 -0.1811
C -1.1916 -3.2773 0.7303
C -1.3059 -3.0235 2.0945
C -1.5194 -1.7229 2.5345
C -1.6049 -0.6800 1.6154
H 1.4713 -1.7395 0.0467
H 1.4551 -1.0804 1.7095
H 2.9936 -1.6209 0.9752
H 0.2757 1.0816 0.9039
H 0.8765 3.3268 0.4605
H 1.9841 2.8375 -0.8117
H 0.2178 3.8243 -2.1204
H -1.0316 3.1502 -1.0802
H 0.8659 1.5789 -2.8809
H -0.8989 1.5493 -2.9745
H 0.4355 -0.3375 -1.5819
H -2.0444 -0.0870 -1.6307
H -1.9523 1.0852 -0.3247
H -1.1824 -2.4358 -1.2413
H -1.0391 -4.2881 0.3787
H -1.2395 -3.8343 2.8057
H -1.6235 -1.5183 3.5908
H -1.7815 0.3293 1.9662

C#Cn1c(N)nc2c1N(C(C)=O)CNC[C@H]2C(C)=O, C12H15N5O2

Rotational constants (GHz): 0.550, 0.364, 0.284

34
C#Cn1c(N)nc2c1N(C(C)=O)CNC[C@H]2C(C)=O
C 3.9079 1.8532 0.6102
C 2.9189 1.2056 0.8378
N 1.8375 0.4542 1.1072
C 1.6862 -0.4055 2.1756
N 2.6847 -0.5508 3.1072
N 0.5076 -0.9580 2.2052
C -0.1637 -0.4583 1.0960
C 0.6205 0.3937 0.3950
N 0.3405 1.1714 -0.7247
C 0.8141 0.8369 -1.9965
C 1.8559 -0.2451 -2.0487
O 0.4023 1.4150 -2.9785
C -0.8903 1.9409 -0.6498
N -2.0653 1.0869 -0.7319
C -2.4397 0.4083 0.5035
C -1.5660 -0.8294 0.7607
C -1.6328 -1.7920 -0.4281
C -3.0075 -2.1800 -0.9076
O -0.6352 -2.2240 -0.9576
H 4.7657 2.4448 0.4087
H 3.6192 -0.4346 2.7495
H 2.5696 -1.3848 3.6585
H 2.1009 -0.4214 -3.0903
H 1.4658 -1.1550 -1.5933
H 2.7538 0.0580 -1.5113
H -0.8543 2.5064 0.2877
H -0.8994 2.6177 -1.4978
H -2.8415 1.6247 -1.0876
H -3.4802 0.1001 0.4098
H -2.3648 1.0637 1.3808
H -1.9826 -1.3609 1.6218
H -3.3992 -1.3667 -1.5195
H -3.6933 -2.3389 -0.0760
H -2.9352 -3.0760 -1.5157